Computed geometry (isolated molecules, Å, at the energy minimum):

28
C10H15NSSi
H 3.24 -0.71 -3.02
H 3.47 -1.22 -1.35
H 2.31 0.48 0.97
H 2.80 2.84 -2.56
H -1.67 -1.45 -1.95
C 2.25 1.33 0.29
H 1.05 2.89 -2.33
C 1.88 2.25 -2.61
H 3.18 1.89 0.38
Si 2.00 0.77 -1.48
C -1.52 -1.11 -0.93
C -3.53 -1.10 3.53
H -2.02 -0.04 4.72
N 0.52 -0.14 -1.68
H 1.44 1.98 0.63
C 3.40 -0.35 -2.00
H 1.73 1.93 -3.64
S -1.40 -0.28 2.38
C -2.37 -0.44 3.78
C -0.29 -0.36 -0.72
H -0.10 0.00 0.30
H -4.48 -2.03 1.76
H -4.28 -1.31 4.29
C -2.46 -1.41 -0.01
H -3.32 -1.98 -0.37
C -2.56 -1.12 1.40
H 4.35 0.18 -1.97
C -3.64 -1.49 2.18
SMILES: C[Si](C)(C)/N=C/C=C\c1cccs1

28
C10H15NSSi
H -1.11 0.45 2.78
Si -2.34 -0.12 0.72
H 2.61 -1.15 0.40
H -2.54 1.46 2.61
H -2.66 1.65 -1.01
C 3.24 -0.73 -0.37
S 4.17 0.83 -2.16
C 1.70 1.21 -1.02
N -1.04 -1.02 -0.02
H -3.85 -2.07 0.70
H 1.85 2.27 -1.22
C 2.90 0.39 -1.09
C -3.48 -1.39 1.47
H -4.17 1.29 -0.16
H -3.57 0.20 -1.41
C 0.45 0.80 -0.71
C 0.05 -0.60 -0.54
C -3.27 0.85 -0.59
H 0.75 -1.33 -0.93
H -2.95 -1.98 2.21
C 5.14 -0.49 -1.66
H -1.09 1.82 1.67
H -4.34 -0.92 1.94
H 6.11 -0.64 -2.11
H -0.32 1.55 -0.64
H 4.97 -2.10 -0.24
C 4.52 -1.24 -0.70
C -1.71 1.01 2.07
SMILES: C[Si](C)(C)/N=C\C=C/c1cccs1

34
C14H19N
H 1.64 1.63 -4.41
H 0.28 0.75 -6.87
H 1.52 -2.21 5.18
C 0.86 0.41 4.72
C 0.70 1.25 -4.02
C -0.82 -1.32 4.09
C -0.29 1.50 -6.32
C -1.58 0.63 -4.34
H -0.91 -1.62 5.13
H -1.70 -0.38 -0.47
C 1.60 -1.90 4.14
H 1.49 1.00 -2.05
H 0.77 0.13 5.77
H 0.23 2.45 -6.44
H 1.24 0.38 0.01
H -2.60 -0.12 -2.61
H 1.87 0.79 4.54
H -1.05 -2.19 3.47
C -0.57 0.38 -2.15
C -0.71 -0.01 -0.75
H 1.42 -2.77 3.50
H -1.27 1.58 -6.78
C -0.40 1.12 -4.87
H -1.58 -0.55 3.90
N 0.87 -0.36 2.46
C 0.62 0.89 -2.68
C 0.59 -0.80 3.83
C -1.67 0.26 -3.00
C -0.04 -0.41 1.57
H 2.61 -1.54 3.95
C 0.23 0.03 0.21
H -1.05 -0.77 1.76
H -2.45 0.53 -4.98
H 0.15 1.21 4.51
SMILES: Cc1ccc(/C=C/C=N/C(C)(C)C)cc1

34
C14H19N
N 1.02 2.64 -1.77
H 0.88 3.02 0.19
H 1.88 0.06 -3.82
C 0.10 0.84 1.28
C 0.29 0.98 -0.05
H -0.14 0.57 3.90
C -0.54 1.34 -3.19
C -1.69 -3.82 4.20
H 1.30 2.09 -5.07
H -1.43 -3.54 1.52
H 0.31 1.70 1.91
C -0.84 -1.44 4.09
H 0.10 0.15 -0.72
H -0.69 -1.59 0.25
C 0.75 2.26 -0.58
H -0.91 0.68 -2.42
C 1.85 0.58 -2.86
H -1.45 -3.73 5.26
H 0.71 3.52 -4.21
H -1.23 -4.73 3.83
C -1.21 -2.62 3.44
H -1.19 2.22 -3.24
H 2.86 0.92 -2.63
C -0.36 -0.35 1.98
C -0.42 -0.33 3.38
H -0.61 0.82 -4.15
H 1.56 -0.14 -2.10
C -1.14 -2.64 2.04
H -0.88 -1.40 5.17
C -0.73 -1.54 1.33
C 1.35 2.64 -4.13
H 2.37 2.99 -3.98
C 0.91 1.78 -2.95
H -2.77 -3.93 4.11
SMILES: Cc1ccc(/C=C/C=N\C(C)(C)C)cc1